Reaction enthalpies from bond strengths (computed, gas phase, 298.15 K, bond dissociation enthalpies in kcal/mol, ±0.5 kcal/mol):

NCCC#CCC(=O)O + ClCl (chlorine) -> NCC(Cl)C#CCC(=O)O + Cl (hydrogen chloride); broken C-H in NCCC#CCC(=O)O 89.4, Cl-Cl in ClCl (chlorine) 57.8; formed C-Cl in NCC(Cl)C#CCC(=O)O 71.8, H-Cl in Cl (hydrogen chloride) 103.0; ΔH 147.2 - 174.8 = -27.6 kcal/mol